**Computed reaction thermochemistry (isolated molecules, 298.15 K, ±0.7 kcal/mol)**

| reaction | reaction enthalpy (kcal/mol) |
| --- | --- |
| [SiH3]CN=CC1CCC1 + hydrogen, [H][H] -> CCCCC=NC[SiH3] | -32.5 |
| CS(=O)(=O)COC(=O)OCCO + methane, C -> CCOC(=O)OCS(C)(=O)=O + methanol, CO | 6.7 |
| CC12CCCC1CC2 + hydrogen, [H][H] -> CCC1CCCC1C | -30.1 |
| CC(=O)NC=NOC(C)=O + hydrogen, [H][H] -> CC(=O)NCNOC(C)=O | -18.2 |
| C#CC1C=CCCC1B(O)O + chlorine, ClCl -> C#CC1C=CCCC1(Cl)B(O)O + hydrogen chloride, Cl | -31.0 |
| CC(=O)c1ccc(C(C)=O)s1 + methane, C -> ethane, CC + CC(=O)c1ccc(C=O)s1 | 9.7 |
| O=P(O)(O)Oc1ccc(C(F)(F)F)o1 + nitric acid, O[N+](=O)[O-] -> O=[N+]([O-])c1cc(C(F)(F)F)oc1OP(=O)(O)O + water, O | -27.0 |
| CC12CCSC1OC2N + chlorine, ClCl -> CC12CCSC1OC2(N)Cl + hydrogen chloride, Cl | -32.8 |
| C=C(C)C1C=CCCC1 + water, O -> C=C(C)C1CCCC(O)C1 | -10.4 |
| COc1cc(SC)n[nH]1 + chlorine, ClCl -> COc1cc(SCCl)n[nH]1 + hydrogen chloride, Cl | -26.0 |
| FC(F)(F)c1nnc2ncoc2n1 + methane, C -> Cc1nnc2ncoc2n1 + fluoroform, FC(F)F | -4.3 |
| CS(=O)(=O)c1nc2ccc(CO)cc2[nH]1 + nitric acid, O[N+](=O)[O-] -> CS(=O)(=O)c1nc2ccc(CO)c([N+](=O)[O-])c2[nH]1 + water, O | -29.4 |